Computed effects of one substituent (isolated molecules, 298.15 K, ±2 kJ/mol):

Bond dissociation enthalpy

substituent      molecule                  product                           bond dissociation enthalpy (kJ/mol)
hydroxy          NC(=O)c1coc(O)n1          NC(=O)c1[c]oc(O)n1 + [H]          518
vinyl            C=Cc1nc(C(N)=O)co1        C=Cc1nc(C(N)=O)[c]o1 + [H]        514
dimethylamino    CN(C)c1nc(C(N)=O)co1      CN(C)c1nc(C(N)=O)[c]o1 + [H]      515
amino            NC(=O)c1coc(N)n1          NC(=O)c1[c]oc(N)n1 + [H]          516
cyclopropyl      NC(=O)c1coc(C2CC2)n1      NC(=O)c1[c]oc(C2CC2)n1 + [H]      514
methoxy          COc1nc(C(N)=O)co1         COc1nc(C(N)=O)[c]o1 + [H]         517
benzyl           NC(=O)c1coc(Cc2ccccc2)n1  NC(=O)c1[c]oc(Cc2ccccc2)n1 + [H]  513
isopropyl        CC(C)c1nc(C(N)=O)co1      CC(C)c1nc(C(N)=O)[c]o1 + [H]      513
mercapto         NC(=O)c1coc(S)n1          NC(=O)c1[c]oc(S)n1 + [H]          517
hydroxymethyl    NC(=O)c1coc(CO)n1         NC(=O)c1[c]oc(CO)n1 + [H]         516
trifluoromethyl  NC(=O)c1coc(C(F)(F)F)n1   NC(=O)c1[c]oc(C(F)(F)F)n1 + [H]   518
ethynyl          C#Cc1nc(C(N)=O)co1        C#Cc1nc(C(N)=O)[c]o1 + [H]        514

Deprotonation enthalpy

substituent       molecule               product                   deprotonation enthalpy (kJ/mol)
aminomethyl       CC(C)NC(=S)NCN         CC(C)[N-]C(=S)NCN         1439
bromo             CC(C)NC(=S)NBr         CC(C)[N-]C(=S)NBr         1412
trifluoromethoxy  CC(C)NC(=S)NOC(F)(F)F  CC(C)[N-]C(=S)NOC(F)(F)F  1403
H                 CC(C)NC(N)=S           CC(C)[N-]C(N)=S           1444
vinyl             C=CNC(=S)NC(C)C        C=CNC(=S)[N-]C(C)C        1416
cyanomethyl       CC(C)NC(=S)NCC#N       CC(C)[N-]C(=S)NCC#N       1404
acetoxy           CC(=O)ONC(=S)NC(C)C    CC(=O)ONC(=S)[N-]C(C)C    1405

Proton affinity

substituent      molecule             product                  proton affinity (kJ/mol)
methoxycarbonyl  COC(=O)c1cnc(Br)cn1  COC(=O)c1c[nH+]c(Br)cn1  857
acetamido        CC(=O)Nc1cnc(Br)cn1  CC(=O)Nc1c[nH+]c(Br)cn1  888
amino            Nc1cnc(Br)cn1        Nc1c[nH+]c(Br)cn1        889
ethyl            CCc1cnc(Br)cn1       CCc1c[nH+]c(Br)cn1       876
fluoro           Fc1cnc(Br)cn1        Fc1c[nH+]c(Br)cn1        831
cyano            N#Cc1cnc(Br)cn1      N#Cc1c[nH+]c(Br)cn1      809
H                Brc1cnccn1           Brc1cncc[nH+]1           856
mercapto         Sc1cnc(Br)cn1        Sc1c[nH+]c(Br)cn1        861
ethynyl          C#Cc1cnc(Br)cn1      C#Cc1c[nH+]c(Br)cn1      855
isopropyl        CC(C)c1cnc(Br)cn1    CC(C)c1c[nH+]c(Br)cn1    879
methoxy          COc1cnc(Br)cn1       COc1c[nH+]c(Br)cn1       877
vinyl            C=Cc1cnc(Br)cn1      C=Cc1c[nH+]c(Br)cn1      873